Reaction enthalpies from bond strengths (calculated, isolated molecules, 298.15 K, bond dissociation enthalpies in kJ/mol, machine-learned potential, ±2 kJ/mol)

O=NOCCCc1ccccc1 + BrBr (bromine) -> O=NOCCCBr + Brc1ccccc1 (bromobenzene); broken C-C in O=NOCCCc1ccccc1 433.3, Br-Br in BrBr (bromine) 192.5; formed C-Br in O=NOCCCBr 299.0, C-Br in Brc1ccccc1 (bromobenzene) 343.3; ΔH 625.8 - 642.3 = -16.5 kJ/mol

CCc1cc(C(N)=O)no1 + S (hydrogen sulfide) -> CS (methanethiol) + Cc1cc(C(N)=O)no1; broken C-C in CCc1cc(C(N)=O)no1 326.5, S-H in S (hydrogen sulfide) 380.5; formed C-S in CS (methanethiol) 311.1, C-H in Cc1cc(C(N)=O)no1 378.2; ΔH 707.0 - 689.3 = 17.7 kJ/mol

CC(=O)c1nnco1 + N (ammonia) -> CC(N)=O (acetamide) + c1nnco1; broken C-C in CC(=O)c1nnco1 437.3, N-H in N (ammonia) 448.6; formed C-N in CC(N)=O (acetamide) 410.2, C-H in c1nnco1 507.6; ΔH 885.9 - 917.8 = -31.9 kJ/mol

CCCC(N)COC + F (hydrogen fluoride) -> CCCC(N)CF + CO (methanol); broken C-O in CCCC(N)COC 363.9, F-H in F (hydrogen fluoride) 570.3; formed C-F in CCCC(N)CF 478.0, O-H in CO (methanol) 438.1; ΔH 934.2 - 916.1 = 18.1 kJ/mol